Conformers (computed, gas phase, atoms numbered as in the SMILES, hydrogens last, from a machine-learned potential, ±0.1 kcal/mol):

COc1c[nH]c(S)n1

| conformer | shape | energy above the lowest (kcal/mol) |
| --- | --- | --- |
| 1 | C1-O2-C3-C4 177°; N5-C6-S7-H14 104° | 0.00 |
| 2 | C1-O2-C3-C4 179°; N5-C6-S7-H14 -173° | 0.66 |
| 3 | C1-O2-C3-C4 0°; N5-C6-S7-H14 115° | 1.35 |
| 4 | C1-O2-C3-C4 0°; N5-C6-S7-H14 179° | 1.37 |

O[C@@H]1CC[C@@H]1Cc1ccccc1

| conformer | shape | energy above the lowest (kcal/mol) |
| --- | --- | --- |
| 1 | H13-O1-C2-C3 171°; C4-C5-C6-C7 -177°; C5-C6-C7-C8 -67° | 0.00 |
| 2 | H13-O1-C2-C3 -170°; C4-C5-C6-C7 74°; C5-C6-C7-C8 -102° | 0.46 |
| 3 | H13-O1-C2-C3 41°; C4-C5-C6-C7 -49°; C5-C6-C7-C8 -103° | 1.04 |
| 4 | H13-O1-C2-C3 -69°; C4-C5-C6-C7 66°; C5-C6-C7-C8 -92° | 1.14 |

O[C@@H]1CC[C@H]1Cc1ccccc1

| conformer | shape | energy above the lowest (kcal/mol) |
| --- | --- | --- |
| 1 | H13-O1-C2-C3 51°; C4-C5-C6-C7 -70°; C5-C6-C7-C8 -86° | 0.00 |
| 2 | H13-O1-C2-C3 52°; C4-C5-C6-C7 52°; C5-C6-C7-C8 -91° | 0.02 |
| 3 | H13-O1-C2-C3 -83°; C4-C5-C6-C7 55°; C5-C6-C7-C8 -88° | 0.26 |
| 4 | H13-O1-C2-C3 -81°; C4-C5-C6-C7 -68°; C5-C6-C7-C8 95° | 0.34 |
| 5 | H13-O1-C2-C3 61°; C4-C5-C6-C7 -180°; C5-C6-C7-C8 95° | 0.67 |